**Calculated conformers (isolated molecules, atoms numbered as in the SMILES, hydrogens last, from a machine-learned potential, ±0.1 kcal/mol)**

CC(=O)O[C@H]1N[C@H]1CN

conformer	shape	relative energy (kcal/mol)
1	C1-C2-O4-C5 -176°; C2-O4-C5-N6 88°; N6-C7-C8-N9 -76°; C7-C8-N9-H18 -178°	0.00
2	C1-C2-O4-C5 -176°; C2-O4-C5-N6 88°; N6-C7-C8-N9 154°; C7-C8-N9-H18 -71°	0.15
3	C1-C2-O4-C5 179°; C2-O4-C5-N6 -158°; N6-C7-C8-N9 -75°; C7-C8-N9-H18 -178°	0.82
4	C1-C2-O4-C5 -178°; C2-O4-C5-N6 -156°; N6-C7-C8-N9 167°; C7-C8-N9-H18 -62°	1.79

19
CC(=O)O[C@H]1N[C@H]1CN conformer 1, 0.00 kcal/mol
C -1.40 -2.74 -1.02
C -0.07 -2.06 -0.90
O 0.92 -2.31 -1.53
O -0.12 -1.08 0.04
C 1.07 -0.34 0.16
N 1.16 0.81 -0.71
C 0.99 1.00 0.75
C -0.31 1.64 1.14
N -0.21 3.07 0.84
H -1.76 -3.05 -0.04
H -2.12 -2.04 -1.43
H -1.30 -3.60 -1.68
H 1.94 -0.96 0.31
H 2.12 0.95 -1.01
H 1.85 1.33 1.31
H -0.46 1.52 2.21
H -1.12 1.14 0.62
H -1.05 3.55 1.12
H -0.12 3.19 -0.16

19
CC(=O)O[C@H]1N[C@H]1CN conformer 2, 0.15 kcal/mol
C 1.15 -0.81 -2.71
C -0.05 -0.16 -2.10
O -1.08 0.09 -2.66
O 0.18 0.12 -0.79
C -0.94 0.67 -0.12
N -1.85 -0.30 0.44
C -0.99 0.51 1.33
C 0.08 -0.24 2.07
N 1.17 0.68 2.39
H 2.05 -0.22 -2.51
H 1.30 -1.79 -2.26
H 1.00 -0.92 -3.78
H -1.33 1.54 -0.61
H -2.80 0.04 0.41
H -1.45 1.33 1.88
H 0.38 -1.10 1.47
H -0.33 -0.61 3.01
H 1.66 0.93 1.54
H 1.84 0.24 3.00

19
CC(=O)O[C@H]1N[C@H]1CN conformer 3, 0.82 kcal/mol
C -1.64 0.75 2.53
C -1.43 0.86 1.05
O -2.29 0.76 0.21
O -0.13 1.09 0.77
C 0.15 1.19 -0.61
N 1.53 0.93 -0.90
C 0.48 -0.00 -1.40
C 0.53 -1.37 -0.81
N 1.65 -2.10 -1.41
H -1.15 -0.15 2.90
H -2.70 0.70 2.75
H -1.18 1.60 3.04
H -0.36 2.02 -1.08
H 1.87 1.54 -1.63
H 0.25 0.04 -2.46
H -0.39 -1.89 -1.05
H 0.60 -1.29 0.28
H 1.69 -3.04 -1.05
H 2.51 -1.64 -1.15

19
CC(=O)O[C@H]1N[C@H]1CN conformer 4, 1.79 kcal/mol
C -2.75 0.60 0.14
C -1.42 0.56 -0.54
O -1.18 0.02 -1.59
O -0.49 1.20 0.20
C 0.80 1.26 -0.38
N 1.88 1.44 0.56
C 1.74 0.15 -0.16
C 1.31 -1.09 0.55
N 0.97 -2.11 -0.44
H -3.50 0.13 -0.49
H -2.69 0.08 1.10
H -3.03 1.63 0.35
H 0.82 1.87 -1.28
H 1.50 1.34 1.50
H 2.51 -0.01 -0.91
H 0.50 -0.84 1.24
H 2.14 -1.47 1.15
H 0.19 -1.79 -1.01
H 0.70 -2.97 0.01

NC(=O)c1ccnnc1O[C@H]1NCC[C@H]1CSc1ccccc1

conformer	shape	relative energy (kcal/mol)
1	H24-N1-C2-O3 175°; N1-C2-C4-C5 -166°; N8-C9-O10-C11 3°; C9-O10-C11-N12 76°; C14-C15-C16-S17 -170°	0.00
2	H24-N1-C2-O3 5°; N1-C2-C4-C5 152°; N8-C9-O10-C11 -12°; C9-O10-C11-N12 70°; C14-C15-C16-S17 179°; hydrogen bond N12-H···N8 2.27 Å	1.40
3	H24-N1-C2-O3 177°; N1-C2-C4-C5 -175°; N8-C9-O10-C11 -4°; C9-O10-C11-N12 75°; C14-C15-C16-S17 173°	2.23
4	H24-N1-C2-O3 0°; N1-C2-C4-C5 -174°; N8-C9-O10-C11 8°; C9-O10-C11-N12 69°; C14-C15-C16-S17 -67°	3.47
5	H24-N1-C2-O3 -180°; N1-C2-C4-C5 178°; N8-C9-O10-C11 5°; C9-O10-C11-N12 164°; C14-C15-C16-S17 65°	8.10

O[C@H](S)CBr

conformer	shape	relative energy (kcal/mol)
1	H6-O1-C2-S3 61°; O1-C2-S3-H8 67°; O1-C2-C4-Br5 63°	0.00
2	H6-O1-C2-S3 -37°; O1-C2-S3-H8 -69°; O1-C2-C4-Br5 65°	0.51
3	H6-O1-C2-S3 -55°; O1-C2-S3-H8 -59°; O1-C2-C4-Br5 -66°	0.54
4	H6-O1-C2-S3 -42°; O1-C2-S3-H8 -61°; O1-C2-C4-Br5 -169°	1.18
5	H6-O1-C2-S3 42°; O1-C2-S3-H8 59°; O1-C2-C4-Br5 -168°	1.34

10
O[C@H](S)CBr conformer 1, 0.00 kcal/mol
O 0.89 -1.18 0.49
C -0.14 -0.46 -0.13
S 0.28 0.08 -1.83
C -0.59 0.74 0.68
Br 0.85 2.03 0.91
H 1.66 -0.60 0.54
H -0.98 -1.14 -0.20
H 0.31 -1.15 -2.33
H -1.41 1.26 0.20
H -0.86 0.42 1.68

10
O[C@H](S)CBr conformer 2, 0.51 kcal/mol
O 0.18 -0.07 1.54
C 0.03 -0.55 0.23
S 1.61 -0.79 -0.62
C -0.95 0.35 -0.49
Br -0.29 2.16 -0.72
H 0.95 -0.49 1.93
H -0.41 -1.55 0.23
H 1.90 0.51 -0.73
H -1.85 0.44 0.10
H -1.16 -0.03 -1.48

10
O[C@H](S)CBr conformer 3, 0.54 kcal/mol
O 0.56 -0.26 -1.38
C -0.24 0.30 -0.37
S 0.40 1.90 0.23
C -0.31 -0.69 0.77
Br -1.24 -2.31 0.25
H 0.65 0.39 -2.08
H -1.25 0.53 -0.72
H 1.59 1.42 0.62
H -0.86 -0.28 1.61
H 0.69 -0.99 1.07

10
O[C@H](S)CBr conformer 4, 1.18 kcal/mol
O 0.98 -1.21 0.29
C 0.53 0.07 -0.09
S 0.59 1.26 1.27
C -0.85 -0.16 -0.66
Br -1.52 1.40 -1.57
H 1.75 -1.10 0.85
H 1.18 0.51 -0.86
H -0.28 0.60 2.05
H -1.56 -0.41 0.12
H -0.81 -0.96 -1.40